Enthalpies of isomers, computed (gas phase, 298.15 K)

C10H16N2O (±0.6 kcal/mol)

isomer	relative enthalpy (kcal/mol)
CC[C@H](C)n1ccc(NC(C)=O)c1	0.0
CC(C)OC[C@H](C)c1ncccn1	15.2

C12H25N2OP (±0.3 kcal/mol)

isomer	relative enthalpy (kcal/mol)
CP(C)[C@]12CCN[C@H]1CN[C@H](CCO)CC2	0.0
CP(C)[C@]12CCN[C@@H]1CN[C@@H](CCO)CC2	0.5
CP(C)[C@]12CCN[C@@H]1CN[C@H](CCO)CC2	0.9
CP(C)[C@]12CCN[C@H]1CN[C@@H](CCO)CC2	1.1

C8H12O4 (±0.5 kcal/mol)

isomer	relative enthalpy (kcal/mol)
CCCC(=O)/C=C(\O)CC(=O)O	0.0
COC(=O)C/C=C/C(=O)CCO	25.2
COCC(=O)/C=C/COC(C)=O	37.3

C18H23N3O2 (±0.3 kcal/mol)

isomer	relative enthalpy (kcal/mol)
C#C[C@]1(NCN2CC2)CC[C@@H]2N[C@@]21COc1cccc(CO)c1	0.0
C#C[C@]1(NCN2CC2)CC[C@H]2N[C@]21COc1cccc(CO)c1	1.6

C10H12N2O2 (±0.6 kcal/mol)

isomer	relative enthalpy (kcal/mol)
c1ncc2c(n1)C[C@H]1CCOC[C@@H]1O2	0.0
O/N=C/CC[C@H]1Cc2ccncc2O1	34.0

C11H12BClO3 (±0.3 kcal/mol)

isomer	relative enthalpy (kcal/mol)
C=C[C@H](O/C=C\B(O)O)c1ccc(Cl)cc1	0.0
C=C[C@H](O/C=C/B(O)O)c1ccc(Cl)cc1	0.7

C15H13BrF5NO2 (±0.3 kcal/mol)

isomer	relative enthalpy (kcal/mol)
FC(F)[C@H]1CCC[C@](C#Cc2cccc(Br)n2)(OC(F)(F)F)CO1	0.0
FC(F)[C@H]1CCC[C@@](C#Cc2cccc(Br)n2)(OC(F)(F)F)CO1	0.3

C6H13N3O3S2 (±0.2 kcal/mol)

isomer	relative enthalpy (kcal/mol)
NS(=O)(=O)[C@]12COCN[C@H]1CSCN2	0.0
NS(=O)(=O)[C@]12COCN[C@@H]1CSCN2	2.1